Heats of reaction (computed, gas phase, 298.15 K, ±0.6 kcal/mol):

reaction	type	ΔH (kcal/mol)	ΔG (kcal/mol)
C=CC + CNC(=O)CNC(C)=O = C=CCNC(=O)CNC(C)=O + C	reverse of the exchange of groups with methane	-3.6	-0.5
C=CCNC(=O)CN + CC(=O)O = C=CCNC(=O)CNC(C)=O + O	reverse of the hydrolysis of the C(=O)-N bond	-5.7	-3.5
CNC(=O)c1ccc2ccc(C(C)C)cc2n1 + O = CC(C)c1ccc2ccc(C(=O)O)nc2c1 + CN	reverse of the condensation of the acid with methylamine	9.2	8.9
CC(C)c1ccc2cccnc2c1 + O=C=O = CC(C)c1ccc2ccc(C(=O)O)nc2c1	reverse of the loss of carbon dioxide	2.2	13.3
OCc1cc(CCCl)on1 + Cl = CCc1cc(CO)no1 + ClCl	reverse of the chlorination of a saturated carbon	27.7	27.0
CC + Cc1cc(CO)no1 = CCc1cc(CO)no1 + C	reverse of the exchange of groups with methane	-2.3	-1.3
FC(F)C=COC(S)C(Br)CBr = C=CC(S)OC=CC(F)F + BrBr	reverse of the addition of bromine to the C=C bond	26.7	14.6
C=CC(S)OCCC(F)F = C=CC(S)OC=CC(F)F + [H][H]	reverse of the hydrogenation of the C=C bond	30.5	21.6
O=P(O)(O)OP(=O)(O)OC(Cl)OC(F)(F)F + Cl = O=P(O)(O)OP(=O)(O)OCOC(F)(F)F + ClCl	reverse of the chlorination of a saturated carbon	23.9	23.2
O=P(O)(O)OP(=O)(O)O + OCOC(F)(F)F = O=P(O)(O)OP(=O)(O)OCOC(F)(F)F + O	reverse of the hydrolysis of the phosphate	2.4	4.3
OCC(O)C(O)C(F)F = O=C(CO)C(O)C(F)F + [H][H]	reverse of the hydrogenation of the C=O bond	16.2	7.1
CCO + O=CC(O)C(F)F = O=C(CO)C(O)C(F)F + C	reverse of the exchange of groups with methane	-10.2	-8.0
C#CCBr + CCS = SCC#CCBr + C	reverse of the exchange of groups with methane	-4.6	-3.3
C#CCS + CCBr = SCC#CCBr + C	reverse of the exchange of groups with methane	-3.1	-1.8
CN(C)CC(=N)OC(N)Cl + Cl = CN(C)CC(=N)OCN + ClCl	reverse of the chlorination of a saturated carbon	29.5	29.2
CN(C)CC(N)OCN = CN(C)CC(=N)OCN + [H][H]	reverse of the hydrogenation of the C=N bond	8.6	0.7